Distorted molecules: computed positions (Å) and forces (eV/Å, ±0.009); atoms in the order of the SMILES, hydrogens last

CC/C=C/[C@H]1C[C@@H]1OC(C)=O:

Energy above the relaxed shape: 7.23 eV

C1: at (3.72, 2.23, 0.26); force (1.20, 4.52, -4.10)
C2: at (2.62, 1.80, 1.07); force (5.95, -14.99, -7.28)
C3: at (1.67, 1.16, 0.20); force (-5.09, 1.88, -0.50)
C4: at (1.07, -0.04, 0.18); force (-3.87, 6.23, -5.49)
C5: at (-0.07, -0.51, -0.71); force (1.29, 8.57, -1.90)
C6: at (-0.05, -1.80, -1.30); force (5.63, -3.61, -2.47)
C7: at (-0.98, -1.50, -0.39); force (-1.39, -3.29, 12.00)
O8: at (-2.27, -1.52, -0.50); force (-5.49, 0.50, -3.51)
C9: at (-3.09, -0.89, 0.45); force (1.69, -3.31, -5.53)
C10: at (-4.40, -0.96, 0.00); force (-7.34, 0.50, -1.09)
O11: at (-2.66, -0.49, 1.40); force (2.84, 3.34, 7.20)
H12: at (4.06, 1.52, -0.55); force (-0.28, 0.65, 1.11)
H13: at (3.32, 3.28, -0.37); force (1.18, -2.78, 1.41)
H14: at (4.52, 2.61, 0.87); force (0.63, -0.06, -0.05)
H15: at (2.40, 2.37, 1.69); force (-4.58, 9.60, 10.11)
H16: at (3.08, 0.84, 1.61); force (-0.70, 1.85, -0.09)
H17: at (1.09, 2.01, -0.18); force (-0.20, -0.35, -1.31)
H18: at (1.58, -0.61, 0.70); force (4.47, -7.17, 5.39)
H19: at (-0.55, 0.46, -1.43); force (1.47, -2.96, 2.15)
H20: at (0.86, -2.43, -1.17); force (-0.87, 0.18, 0.71)
H21: at (-0.43, -2.05, -2.18); force (-1.42, -0.10, -4.42)
H22: at (-0.93, -2.02, 0.72); force (1.45, 1.32, -2.06)
H23: at (-4.93, -1.97, 0.09); force (1.23, 1.04, -0.32)
H24: at (-5.16, -0.29, 0.55); force (1.69, -0.89, -0.22)
H25: at (-4.55, -0.59, -1.03); force (0.51, -0.67, 0.27)

O[C@H]1C[C@@H]1/C=C\Cc1ccccc1:

Energy above the relaxed shape: 0.49 eV

O1: at (1.56, -1.86, -0.13); force (1.05, -0.17, -0.29)
C2: at (2.00, -0.58, 0.20); force (0.07, -1.19, 1.06)
C3: at (2.97, -0.02, -0.74); force (1.82, 0.73, 0.04)
C4: at (1.58, 0.53, -0.68); force (0.58, 2.27, 1.43)
C5: at (1.34, 1.89, -0.05); force (0.68, -0.99, -0.32)
C6: at (0.15, 2.46, 0.01); force (-0.78, 0.26, -0.32)
C7: at (-1.09, 1.80, -0.62); force (-0.65, 1.11, 3.75)
C8: at (-1.41, 0.43, -0.09); force (0.60, -1.31, 1.36)
C9: at (-1.82, -0.59, -0.96); force (-0.18, 1.14, -0.36)
C10: at (-2.09, -1.88, -0.52); force (0.63, 0.02, 1.53)
C11: at (-1.87, -2.22, 0.83); force (-0.19, 0.82, -0.05)
C12: at (-1.44, -1.20, 1.72); force (-0.02, -1.93, 1.21)
C13: at (-1.19, 0.06, 1.30); force (-0.57, 1.27, -2.88)
H14: at (0.65, -1.91, 0.10); force (-1.43, -0.20, 0.36)
H15: at (2.13, -0.43, 1.30); force (-0.15, 0.20, -0.91)
H16: at (3.81, 0.55, -0.30); force (-0.71, -0.09, -0.28)
H17: at (3.28, -0.59, -1.60); force (-0.26, -0.25, 0.04)
H18: at (0.96, 0.28, -1.48); force (-0.89, -0.44, -1.02)
H19: at (2.19, 2.39, 0.41); force (0.01, -0.14, -0.03)
H20: at (0.05, 3.43, 0.52); force (-0.12, -0.59, -0.38)
H21: at (-1.94, 2.46, -0.32); force (0.37, -0.38, -0.47)
H22: at (-1.05, 1.78, -1.65); force (0.21, 0.02, -2.48)
H23: at (-1.99, -0.30, -2.00); force (0.08, -0.37, 0.30)
H24: at (-2.39, -2.62, -1.20); force (-0.38, -0.73, -0.71)
H25: at (-2.08, -3.22, 1.20); force (0.13, 0.26, -0.20)
H26: at (-1.27, -1.45, 2.80); force (-0.23, 0.19, -1.17)
H27: at (-0.86, 0.83, 1.93); force (0.35, 0.49, 0.78)

CC(=O)O/C=C\ON=O:

Energy above the relaxed shape: 0.33 eV

C1: at (-2.39, 1.38, -0.10); force (0.11, -2.89, 1.97)
C2: at (-1.23, 0.94, 0.82); force (-0.29, 1.23, -0.38)
O3: at (-1.10, 1.25, 1.97); force (-0.10, -0.44, -0.57)
O4: at (-0.30, 0.20, 0.12); force (-0.43, 0.21, -0.09)
C5: at (0.82, -0.17, 0.80); force (0.24, -0.31, 1.00)
C6: at (1.74, -0.93, 0.24); force (-2.40, 0.69, -3.09)
O7: at (1.57, -1.28, -1.15); force (1.08, -0.06, 1.97)
N8: at (2.79, -2.04, -1.54); force (-1.07, 0.07, -1.28)
O9: at (2.69, -2.37, -2.66); force (0.43, 0.16, 1.03)
H10: at (-3.11, 1.91, 0.51); force (0.02, 0.25, -0.23)
H11: at (-2.05, 1.85, -0.97); force (0.63, 1.12, -1.16)
H12: at (-2.83, 0.42, -0.45); force (0.00, 0.65, 0.19)
H13: at (0.87, 0.13, 1.85); force (0.02, -0.04, -0.37)
H14: at (2.61, -1.27, 0.67); force (1.75, -0.64, 1.02)

C=CO[C@H](C=C)c1ccncc1:

Energy above the relaxed shape: 1.69 eV

C1: at (-0.91, 2.34, -1.33); force (-0.65, 4.31, -4.30)
C2: at (-0.40, 2.68, -0.21); force (0.55, -1.21, 3.30)
O3: at (-0.29, 1.84, 0.89); force (0.59, 0.62, 0.05)
C4: at (-0.76, 0.51, 0.76); force (4.28, -0.59, 0.58)
C5: at (-0.82, -0.06, 2.14); force (0.19, -0.74, 0.67)
C6: at (-0.28, -1.27, 2.53); force (-1.80, 3.04, 2.81)
C7: at (0.15, -0.35, -0.15); force (-5.26, -2.25, -1.44)
C8: at (-0.49, -1.41, -0.95); force (2.00, 3.58, 2.70)
C9: at (0.35, -2.13, -1.75); force (-3.65, -2.83, -0.75)
N10: at (1.61, -2.02, -1.79); force (5.77, 1.80, 0.76)
C11: at (2.25, -1.02, -1.00); force (-0.42, -2.99, -3.54)
C12: at (1.47, -0.22, -0.27); force (2.95, 3.50, 2.47)
H13: at (-1.01, 3.24, -2.11); force (0.31, -2.20, 1.70)
H14: at (-1.28, 1.45, -1.67); force (-0.71, -2.16, -0.42)
H15: at (-0.05, 3.64, 0.06); force (0.22, 0.65, 0.01)
H16: at (-1.67, 0.58, 0.33); force (-3.48, -0.12, -1.50)
H17: at (-1.36, 0.64, 2.84); force (0.59, -1.16, -0.46)
H18: at (0.32, -1.88, 1.94); force (0.54, -0.83, -0.92)
H19: at (-0.39, -1.48, 3.65); force (0.24, -0.09, -1.84)
H20: at (-1.51, -1.57, -0.84); force (-1.41, -0.36, -0.16)
H21: at (-0.11, -3.01, -2.31); force (0.66, 1.21, 0.39)
H22: at (3.33, -0.87, -1.17); force (-1.02, -0.38, 0.31)
H23: at (1.97, 0.61, 0.29); force (-0.50, -0.79, -0.44)

N=C(CC=O)CC(=O)O:

Energy above the relaxed shape: 0.28 eV

N1: at (-0.78, -1.13, 0.56); force (0.93, 1.65, -1.10)
C2: at (-0.06, -0.15, 0.11); force (-0.76, -1.53, 0.40)
C3: at (1.13, 0.46, 0.82); force (0.31, 1.56, -0.45)
C4: at (1.63, -0.16, 2.09); force (-1.40, -1.37, 0.31)
O5: at (1.10, -1.09, 2.70); force (0.38, 0.88, -0.70)
C6: at (-0.34, 0.44, -1.25); force (1.16, 1.27, 0.29)
C7: at (-1.61, 0.17, -1.96); force (-1.73, 0.04, -0.38)
O8: at (-1.97, 0.87, -2.89); force (0.37, -0.87, 0.79)
O9: at (-2.36, -0.84, -1.49); force (-0.82, 1.46, -2.66)
H10: at (-0.43, -1.42, 1.45); force (0.16, -0.34, 0.75)
H11: at (2.02, 0.58, 0.13); force (-0.94, -0.28, 0.54)
H12: at (0.88, 1.56, 1.06); force (0.28, -1.34, -0.16)
H13: at (2.52, 0.27, 2.47); force (1.08, 0.57, 0.42)
H14: at (0.46, 0.11, -1.94); force (0.00, 0.15, 0.17)
H15: at (-0.25, 1.56, -1.18); force (0.01, -0.90, -0.19)
H16: at (-1.95, -1.19, -0.72); force (0.98, -0.95, 1.98)

CC#CC[SiH2]P(C)C:

Energy above the relaxed shape: 6.23 eV

C1: at (-2.61, -0.04, -2.72); force (-2.36, 27.66, 4.14)
C2: at (-2.13, 0.40, -1.23); force (-2.39, -1.74, -4.32)
C3: at (-2.05, 0.43, -0.03); force (1.39, 1.57, 0.73)
C4: at (-1.56, 0.82, 1.28); force (-4.08, -0.19, 2.62)
Si5: at (-0.05, -0.12, 1.75); force (-1.89, -3.21, 3.12)
P6: at (1.52, 0.67, 0.70); force (3.30, 1.26, -1.36)
C7: at (2.88, -0.37, 1.43); force (-3.16, -0.38, -0.64)
C8: at (1.40, -0.23, -0.91); force (0.78, 1.79, -2.28)
H9: at (-3.48, 0.61, -3.07); force (1.08, -2.05, 0.44)
H10: at (-1.60, 0.45, -3.27); force (-2.63, -0.66, 0.66)
H11: at (-2.35, -0.79, -2.80); force (5.58, -23.89, -2.79)
H12: at (-1.59, 1.99, 1.53); force (0.04, -2.69, -0.73)
H13: at (-2.51, 0.24, 1.91); force (2.58, 1.92, -0.69)
H14: at (0.29, -0.11, 3.30); force (-0.37, 0.41, -1.45)
H15: at (-0.30, -1.71, 1.58); force (0.19, 1.75, -0.13)
H16: at (3.21, -0.30, 2.41); force (-0.36, 0.32, 2.50)
H17: at (2.51, -1.33, 1.17); force (0.24, -1.12, 0.36)
H18: at (3.74, -0.23, 0.94); force (3.13, 0.70, -2.59)
H19: at (1.38, -1.32, -0.87); force (-0.96, -0.10, 0.21)
H20: at (0.59, 0.35, -1.50); force (1.00, -1.70, 0.91)
H21: at (2.34, -0.09, -1.57); force (-1.10, 0.34, 1.27)

O=CC[C@H](Br)Oc1ccccc1:

Energy above the relaxed shape: 2.97 eV

O1: at (-2.36, 1.97, -0.39); force (-0.01, -0.02, -0.02)
C2: at (-2.74, 1.37, -1.37); force (-0.01, 0.03, 0.01)
C3: at (-1.83, 0.53, -2.24); force (-0.01, -0.04, 0.06)
C4: at (-0.50, 0.28, -1.58); force (0.16, 0.01, -0.09)
Br5: at (0.76, -0.45, -2.92); force (-0.02, 0.03, 0.02)
O6: at (-0.68, -0.61, -0.55); force (0.44, -0.73, 0.24)
C7: at (0.29, -0.58, 0.44); force (-3.74, 6.63, 0.18)
C8: at (1.15, -1.43, 0.80); force (-2.23, -11.90, -10.05)
C9: at (2.06, -1.68, 1.61); force (5.19, 1.05, 6.20)
C10: at (2.19, -0.57, 2.45); force (1.00, 0.38, 1.31)
C11: at (1.35, 0.53, 2.28); force (0.01, 0.13, 0.08)
C12: at (0.39, 0.53, 1.27); force (-0.74, 1.28, 0.06)
H13: at (-3.79, 1.42, -1.69); force (0.00, 0.00, 0.00)
H14: at (-2.32, -0.43, -2.46); force (0.00, 0.00, 0.00)
H15: at (-1.71, 1.05, -3.19); force (0.02, 0.00, 0.00)
H16: at (-0.02, 1.20, -1.25); force (-0.01, 0.01, 0.02)
H17: at (1.00, -2.52, -0.07); force (0.28, 2.87, 2.18)
H18: at (2.71, -2.53, 1.75); force (-0.37, -0.04, -0.41)
H19: at (2.93, -0.57, 3.24); force (0.01, 0.16, 0.11)
H20: at (1.44, 1.38, 2.94); force (0.00, -0.03, -0.02)
H21: at (-0.28, 1.36, 1.13); force (0.02, 0.17, 0.13)

CC(=O)C[SiH2]CC1CC1:

Energy above the relaxed shape: 1.16 eV

C1: at (-0.68, 1.74, 2.87); force (0.05, 0.82, 0.97)
C2: at (-0.02, 1.21, 1.60); force (3.25, 0.18, 2.67)
O3: at (1.09, 0.68, 1.77); force (-1.91, 0.39, -1.08)
C4: at (-0.60, 1.52, 0.30); force (-3.90, 1.20, 2.36)
Si5: at (-1.63, 0.09, -0.21); force (-0.35, -2.88, 0.43)
C6: at (-0.50, -1.43, -0.51); force (1.08, 0.84, -1.46)
C7: at (0.42, -1.17, -1.81); force (-1.08, -0.04, 3.38)
C8: at (1.68, -1.87, -1.86); force (2.06, -3.52, -1.57)
C9: at (1.76, -0.45, -1.63); force (-1.35, 0.72, 3.88)
H10: at (-1.69, 1.40, 2.92); force (-1.03, -0.25, -0.05)
H11: at (-0.19, 1.38, 3.82); force (-0.13, 0.38, -1.30)
H12: at (-0.75, 2.87, 2.90); force (0.34, -1.31, -0.27)
H13: at (-1.32, 2.41, 0.43); force (1.20, -1.20, -0.38)
H14: at (0.14, 1.70, -0.36); force (2.46, 0.69, -2.50)
H15: at (-2.41, 0.28, -1.44); force (-0.17, 0.35, -0.10)
H16: at (-2.55, -0.41, 0.94); force (0.41, 0.80, -0.69)
H17: at (-1.04, -2.36, -0.71); force (-0.23, 0.20, 0.20)
H18: at (0.13, -1.60, 0.39); force (-0.20, 0.18, -0.54)
H19: at (-0.15, -1.06, -2.68); force (-0.51, 0.30, -1.24)
H20: at (2.06, -2.25, -2.84); force (-0.50, 0.48, 0.70)
H21: at (1.96, -2.61, -1.09); force (-0.30, 0.69, -0.07)
H22: at (2.03, 0.20, -2.37); force (0.87, 1.28, -1.51)
H23: at (1.91, -0.12, -0.54); force (-0.04, -0.31, -1.84)